Computed reaction energies (gas phase, 298.15 K, ±2 to 4 kJ/mol):

reaction,type,reaction enthalpy (kJ/mol),ΔG (kJ/mol)
C=CSC(C=C)N(C)C + [H][H] → C=CSC(CC)N(C)C,hydrogenation of the C=C bond,-130,-95
ClCc1cncs1 + ClCl → ClC(Cl)c1cncs1 + Cl,chlorination of a saturated carbon,-105,-102
CC(C)(CF)C1CC1 + [H][H] → CCCC(C)(C)CF,opening of the three-membered ring with hydrogen,-151,-120
OCCc1ncccc1C(O)Cn1ncnn1 + O[N+](=O)[O-] → O=[N+]([O-])c1ccc(C(O)Cn2ncnn2)c(CCO)n1 + O,nitration of the aromatic ring with nitric acid,-121,-117